Acidities of C#CCc1cccc(C=CCC(C)=O)c1, calculated (isolated molecules, 298.15 K, machine-learned potential, ±0.6 kcal/mol)

ion formed: atom; deprotonation enthalpy (kcal/mol)
C#CCc1cccc(C=C[CH-]C(C)=O)c1: C; 342.5
C#CCc1cccc(C=CCC([CH2-])=O)c1: C; 358.7
[C-]#CCc1cccc(C=CCC(C)=O)c1: C; 367.5